# Computed conformers (isolated molecules, atoms numbered as in the SMILES, hydrogens last, machine-learned potential, ±0.4 kJ/mol)

## COC(=O)c1ccc(Br)cn1

conformer: shape | energy above the lowest (kJ/mol)
- 1: C1-O2-C3-O4 0°; O2-C3-C5-C6 179° | 0.0
- 2: C1-O2-C3-O4 0°; O2-C3-C5-C6 0° | 5.6
- 3: C1-O2-C3-O4 166°; O2-C3-C5-C6 148° | 32.2

## COC(=O)c1ccc(C(=O)O)nc1

- 1: C1-O2-C3-O4 0°; O2-C3-C5-C6 -180°; C7-C8-C9-O10 0°; C8-C9-O11-H19 0°; hydrogen bond O11-H···N12 1.98 Å | 0.0
- 2: C1-O2-C3-O4 0°; O2-C3-C5-C6 1°; C7-C8-C9-O10 0°; C8-C9-O11-H19 0°; hydrogen bond O11-H···N12 1.98 Å | 0.5

## COC(=O)c1ccc(C(F)(F)F)nc1

- 1: C1-O2-C3-O4 0°; O2-C3-C5-C6 -179°; C7-C8-C9-F10 120° | 0.0
- 2: C1-O2-C3-O4 1°; O2-C3-C5-C6 1°; C7-C8-C9-F10 120° | 1.2

## COC(=O)c1ccc(C)nc1

- 1: C1-O2-C3-O4 0°; O2-C3-C5-C6 -179° | 0.0
- 2: C1-O2-C3-O4 0°; O2-C3-C5-C6 1° | 1.2
- 3: C1-O2-C3-O4 0°; O2-C3-C5-C6 180° | 1.2
- 4: C1-O2-C3-O4 0°; O2-C3-C5-C6 0° | 2.3